**Computed geometry (gas phase, Å, at the energy minimum)**

45
C17H24O3S
H -4.1221 4.1204 -2.7030
C -0.6871 0.1445 -0.4574
H 3.2435 -2.8713 1.3989
C 0.5365 -1.1512 1.5267
H 2.3912 -0.0912 1.2466
H 1.4970 0.4629 2.6697
H -4.9082 4.0670 -4.2870
O 4.9067 -3.4959 3.6387
C -1.3357 0.8236 -1.5227
O 3.8091 -2.3492 5.5475
C 2.4640 -1.5022 2.8878
H 1.9064 -1.6565 3.8149
O -1.6723 2.0128 -3.3832
C 6.1611 -1.5408 4.7962
C 1.1126 -2.5192 1.0983
H -5.4343 2.0940 -1.9582
H -4.8808 1.9740 -5.6566
H 4.5268 -1.0576 2.3730
H -0.1641 -1.3049 2.3521
H 0.3655 -3.3051 1.1838
H -3.5359 0.5506 -1.1312
C 3.8874 -1.1106 3.2556
H 2.2584 -3.6601 2.6018
C -4.0841 2.1703 -3.6575
H -4.0574 0.5218 -5.0713
H -6.2274 2.0506 -3.5343
C -4.0277 1.6112 -5.0824
H -3.1149 1.9247 -5.5864
C 1.7601 -0.4139 2.0797
C -0.1530 -0.4406 0.4569
C -5.3626 1.6997 -2.9717
C -2.7529 0.9541 -1.7475
H 0.2881 1.6587 -2.8065
H 3.9059 -0.1529 3.7783
H 5.9735 -0.6046 5.3139
C -2.9014 1.6804 -2.8830
H 1.4080 -2.4655 0.0516
C 2.3427 -2.7576 2.0019
H -5.4070 0.6117 -2.9244
H -3.1438 4.0602 -4.1733
H 6.7523 -1.3918 3.8970
C -0.7406 1.4874 -2.5498
C -4.0601 3.7012 -3.7071
S 4.6207 -2.2922 4.3652
H 6.6561 -2.2468 5.4587
SMILES: CC(C)(C)c1cc(C#C[C@H]2CC[C@@H](CS(C)(=O)=O)C2)co1

24
C11H12O
H -2.5760 1.5138 1.8884
C -2.0571 0.9676 1.0990
H 0.2991 0.7942 -3.5997
H 1.2696 -0.3115 1.1146
C 1.4619 -0.4190 -2.2724
C 3.5348 -2.5720 -0.3487
O -1.2625 -0.6213 2.6747
C -2.0087 -0.4983 1.4681
C 1.0562 -0.0636 0.0834
C -0.1648 1.2028 -1.5457
C -0.6681 1.5810 0.8935
H -1.5330 -1.0710 0.6668
H -3.0246 -0.8780 1.6048
C 0.1003 0.9048 -0.2081
H 4.2555 -3.3142 -0.1117
H -0.9030 1.9577 -1.7859
H -1.1985 -1.5512 2.8961
H -2.6464 1.0706 0.1851
H 1.9931 -0.9326 -3.0603
H -0.7829 2.6402 0.6588
H -0.1104 1.5103 1.8260
C 2.7149 -1.7281 -0.6191
C 0.5108 0.5480 -2.5688
C 1.7397 -0.7302 -0.9389
SMILES: C#Cc1cccc(CCCO)c1

31
C7H15BFNO5S
H -0.4046 -1.9078 -3.4314
S 1.1034 -1.7189 -1.7190
H -0.8155 2.8066 1.5033
H -1.0937 -1.7340 2.2635
C -0.4310 -1.3441 -2.5010
H 0.8762 -2.6035 0.9459
C -1.2101 2.2304 2.3374
O 2.0280 1.5780 -2.2683
H -0.6656 2.5738 -1.0451
H -0.8642 2.6959 3.2565
H -2.3245 0.1696 1.0836
N -0.7001 0.8660 2.2713
O 2.1546 -1.1764 -2.5489
C 1.1951 -0.7814 -0.1816
F -1.5492 -2.0595 0.3448
O 1.1299 -3.1158 -1.4015
C 0.6624 -1.5404 1.0373
C -1.2323 0.1150 1.1627
H -1.2448 -1.6719 -1.8643
C 0.6419 0.6431 -0.2399
H -0.4894 -0.2794 -2.7081
H -2.3040 2.2813 2.3024
H -0.8894 0.3786 3.1361
H 2.4208 0.6974 -2.3217
H 2.2830 -0.7164 -0.0925
H 1.0861 1.1407 0.6350
B 0.9525 1.6407 -1.4613
O -0.7846 0.6517 -0.0679
C -0.8153 -1.3415 1.2838
O 0.0937 2.6815 -1.6234
H 1.1908 -1.1590 1.9122
SMILES: CN[C@H]1O[C@H](B(O)O)[C@H](S(C)(=O)=O)C[C@@H]1F

31
C7H15BFNO5S
H 0.3632 -1.0357 3.9065
S -1.3585 -0.5525 2.3609
H 1.7038 0.0502 -4.5960
N 1.7755 -0.2805 -2.5452
C 1.0916 -0.0674 -1.3280
O -1.3153 1.8678 -1.9003
H 0.9770 1.0139 -1.1799
H -1.1692 -0.5153 4.6533
C 1.8787 -0.6426 -0.1519
H 1.0095 1.3384 -3.6102
B -1.6270 1.3474 -0.6830
H -1.8567 -0.7884 -0.1869
C 1.0979 0.2589 -3.7176
O -1.6722 -1.9423 2.2264
H -2.6047 1.5863 0.9888
H 1.4834 -1.1041 1.9139
C -1.0253 -0.0845 -0.2967
O -2.4240 2.0479 0.1562
H -1.7523 2.7128 -2.0325
H 2.6373 0.0723 0.1680
C -0.4530 -0.3222 3.8578
O -2.4359 0.4100 2.3733
F 2.5583 -1.7906 -0.5424
H 0.0960 -0.1477 -3.8628
H 1.9942 -1.2605 -2.6531
H 0.5503 -2.0341 0.7374
C -0.2372 -0.0766 1.0556
H -0.1001 0.7039 3.9122
O -0.2153 -0.6519 -1.3212
H 0.0926 0.9313 1.3238
C 0.9373 -1.0440 0.9735
SMILES: CN[C@H]1O[C@H](B(O)O)[C@@H](S(C)(=O)=O)C[C@H]1F

31
C7H15BFNO5S
H 0.2767 -0.6429 1.0551
C -3.3914 -0.9157 -0.8975
H -1.0950 0.4079 -1.4583
H 2.9742 -1.0009 1.2804
H -3.5352 -0.2757 -1.7632
C -0.5001 1.7652 0.0999
F 0.6973 2.2262 -1.8686
O -3.2523 1.2331 0.5409
H -0.4400 1.7831 1.1910
C -0.9401 0.3810 -0.3773
N 2.3316 1.0356 1.1042
C 0.1411 -0.6611 -0.0343
H -2.8328 -1.8149 -1.1423
O 0.6218 -2.6914 -1.4997
S -2.5422 0.0045 0.3457
H -1.5103 -2.5105 0.8070
H 4.1970 0.1716 0.7800
H 1.2342 3.0406 -0.1125
O -2.3235 -0.8627 1.4807
H 1.5657 1.0021 1.7623
O 1.3508 -0.2619 -0.6853
H 1.2656 -2.0385 -1.7919
C 0.8544 2.0939 -0.4923
B -0.1166 -2.1767 -0.4909
H -4.3508 -1.1759 -0.4553
C 3.3301 0.0227 1.4220
C 1.8778 0.9980 -0.2481
H 3.6477 0.1483 2.4539
H -1.2203 2.5252 -0.1936
O -1.0475 -2.9671 0.0931
H 2.7321 1.1571 -0.9053
SMILES: CN[C@H]1O[C@H](B(O)O)[C@@H](S(C)(=O)=O)C[C@@H]1F

49
C16H28N2OS2
S -0.4865 -0.2315 3.1847
O 1.1999 0.3923 -3.2983
H 1.9568 2.4882 1.5510
H 2.0165 -0.5264 -0.4168
H -2.1880 -3.4795 2.2553
H 1.0355 4.3194 -2.2330
C 0.6570 -2.6455 -0.3545
H -1.0696 -2.4013 3.9827
C -2.4998 0.1256 0.3732
H -2.8807 -1.8880 2.3068
H 1.0700 -2.1589 0.5345
C -0.8475 -2.0163 2.9888
N -2.2385 1.1232 1.4035
H -2.7351 0.6751 -0.5397
H -1.9996 1.5298 3.4055
H 3.3476 3.4074 -2.3371
C 1.7827 2.3131 0.4901
H -0.4818 -4.0855 0.7687
H 0.6157 4.0784 0.1797
H 3.7682 1.0293 -2.3456
H -3.4138 -0.4036 0.6553
C 1.7677 0.3491 -2.2163
C 2.4828 2.7501 -2.4406
H -1.4710 1.7206 1.1259
H 2.3380 4.2919 -0.1133
H 0.4070 2.7215 -1.8902
C -2.0419 0.6628 2.7492
C 1.4996 3.6069 -0.2573
H -1.0558 -3.8247 -0.8593
C -1.9707 -2.4287 2.0428
H 0.0986 -2.4608 2.6750
H 0.5904 -2.0350 -2.4385
C 0.4669 -1.5890 -1.4511
C -0.6616 -3.3112 0.0199
H -0.8766 0.0474 -1.8243
H -0.5011 -0.5298 0.6676
C -1.3624 -0.8764 0.0930
S 3.2794 1.4864 -0.1072
H 2.2719 2.6234 -3.5011
C -1.7131 -2.3002 0.5414
C -0.9248 -0.9396 -1.3646
C 2.8510 1.3821 -1.8684
C 1.2748 3.3728 -1.7476
H -1.6436 -1.5233 -1.9478
H 0.9413 1.6206 0.4031
H -2.8910 0.0568 3.0589
N 1.5097 -0.5892 -1.2864
H 1.3905 -3.3862 -0.6727
H -2.6652 -2.5437 0.0551
SMILES: O=C(N[C@H]1CC[C@H]2CCSCNC[C@@H]2C1)[C@H]1CCCCS1